# Conformers (calculated, gas phase, atoms numbered as in the SMILES, hydrogens last, ±0.1 kcal/mol)

## O=C(Cl)/C=C/[C@@H](O)c1cccs1

{"conformer": "1", "shape": "O1-C2-C4-C5 179°; C4-C5-C6-O7 -4°; C5-C6-O7-H16 168°; C5-C6-C8-C9 118°", "energy_above_the_lowest_kcal_per_mol": 0.00}
{"conformer": "2", "shape": "O1-C2-C4-C5 179°; C4-C5-C6-O7 -4°; C5-C6-O7-H16 167°; C5-C6-C8-C9 -68°", "energy_above_the_lowest_kcal_per_mol": 0.77}
{"conformer": "3", "shape": "O1-C2-C4-C5 0°; C4-C5-C6-O7 -4°; C5-C6-O7-H16 166°; C5-C6-C8-C9 -65°", "energy_above_the_lowest_kcal_per_mol": 1.07}
{"conformer": "4", "shape": "O1-C2-C4-C5 180°; C4-C5-C6-O7 -141°; C5-C6-O7-H16 177°; C5-C6-C8-C9 104°", "energy_above_the_lowest_kcal_per_mol": 1.15}
{"conformer": "5", "shape": "O1-C2-C4-C5 179°; C4-C5-C6-O7 128°; C5-C6-O7-H16 167°; C5-C6-C8-C9 110°", "energy_above_the_lowest_kcal_per_mol": 1.32}

## O=C(Cl)/C=C\[C@@H](O)c1cccs1

{"conformer": "1", "shape": "O1-C2-C4-C5 8°; C4-C5-C6-O7 149°; C5-C6-O7-H16 174°; C5-C6-C8-C9 102°", "energy_above_the_lowest_kcal_per_mol": 0.00}
{"conformer": "2", "shape": "O1-C2-C4-C5 9°; C4-C5-C6-O7 147°; C5-C6-O7-H16 175°; C5-C6-C8-C9 -86°", "energy_above_the_lowest_kcal_per_mol": 0.64}
{"conformer": "3", "shape": "O1-C2-C4-C5 -20°; C4-C5-C6-O7 79°; C5-C6-O7-H16 -71°; C5-C6-C8-C9 104°; hydrogen bond O7-H···O1 2.16 Å", "energy_above_the_lowest_kcal_per_mol": 1.16}
{"conformer": "4", "shape": "O1-C2-C4-C5 21°; C4-C5-C6-O7 -64°; C5-C6-O7-H16 68°; C5-C6-C8-C9 -159°; hydrogen bond O7-H···O1 1.95 Å", "energy_above_the_lowest_kcal_per_mol": 2.13}